## Electron affinities of radicals, calculated (isolated molecules, 298.15 K, from a machine-learned potential, ±0.02 eV)

radical       anion          electron affinity (eV)
Fc1ncccc1[S]  Fc1ncccc1[S-]  2.762